# Bonds broken and formed, calculated (gas phase, 298.15 K, bond dissociation enthalpies in kcal/mol, ±0.6 kcal/mol)

N#Cc1cccc2cc(C(=O)O)[nH]c12 + N → N#Cc1cccc2cc(C(N)=O)[nH]c12 + O; broken C-O in N#Cc1cccc2cc(C(=O)O)[nH]c12 110.5, N-H in N 107.2; formed C-N in N#Cc1cccc2cc(C(N)=O)[nH]c12 100.7, O-H in O 118.6; ΔH 217.7 - 219.3 = -1.6 kcal/mol

N#Cc1cccc2cc(CO)[nH]c12 + OO → N#CO + OCc1cc2cccc(O)c2[nH]1; broken C-C in N#Cc1cccc2cc(CO)[nH]c12 136.4, O-O in OO 50.1; formed C-O in N#CO 117.6, C-O in OCc1cc2cccc(O)c2[nH]1 112.0; ΔH 186.5 - 229.6 = -43.1 kcal/mol